Conformers (calculated, gas phase, atoms numbered as in the SMILES, hydrogens last, ±0.004 eV)

**C#Cc1c(/C=C\C(C)=O)cc(F)c(NC)c1C(N)=O**

conformer	shape	energy above the lowest (eV)
1	C3-C4-C5-C6 -140°; C5-C6-C7-C8 34°; C11-C13-N14-C15 -23°; C13-C16-C17-N18 141°; C16-C17-N18-H31 16°; hydrogen bond N14-H···O19 1.85 Å	0.000
2	C3-C4-C5-C6 -56°; C5-C6-C7-C8 -28°; C11-C13-N14-C15 -24°; C13-C16-C17-N18 138°; C16-C17-N18-H31 173°; hydrogen bond N14-H···O19 1.86 Å	0.022
3	C3-C4-C5-C6 46°; C5-C6-C7-C8 -155°; C11-C13-N14-C15 -23°; C13-C16-C17-N18 129°; C16-C17-N18-H31 175°; hydrogen bond N14-H···O19 1.94 Å	0.037
4	C3-C4-C5-C6 47°; C5-C6-C7-C8 -155°; C11-C13-N14-C15 33°; C13-C16-C17-N18 133°; C16-C17-N18-H31 10°; hydrogen bond N14-H···O19 1.92 Å	0.040

**C[Si](C)(C)[C@@H]1CCO[C@H]1N**

conformer	shape	energy above the lowest (eV)
1	C1-Si2-C5-C6 64°; O8-C9-N10-H26 -58°	0.000
2	C1-Si2-C5-C6 58°; O8-C9-N10-H26 64°	0.080
3	C1-Si2-C5-C6 174°; O8-C9-N10-H26 -65°	0.121
4	C1-Si2-C5-C6 -63°; O8-C9-N10-H26 77°	0.247